# Computed isomers (isolated molecules, 298.15 K, ±0.3 kcal/mol)

## C6H10O

isomer	enthalpy above the lowest of these (kcal/mol)
C1C[C@@H]2CC[C@@H]2O1	0.0
C1C[C@@H]2CC[C@H]2O1	24.1

## C11H17F3N3O3P

isomer	enthalpy above the lowest of these (kcal/mol)
C[P@@](CC(F)(F)F)[C@H]1CNC[C@@H]1N(C=O)C(=O)C/C=N/O	0.0
C[P@@](CC(F)(F)F)[C@@H]1CNC[C@H]1N(C=O)C(=O)C/C=N/O	0.2
C[P@@](CC(F)(F)F)[C@@H]1CNC[C@@H]1N(C=O)C(=O)C/C=N\O	3.5
C[P@@](CC(F)(F)F)[C@@H]1CNC[C@@H]1N(C=O)C(=O)C/C=N/O	4.3

## C15H16N4OS

isomer	enthalpy above the lowest of these (kcal/mol)
c1cncc(CO[C@@H]2CCS[C@@H]3Cc4ncnnc4[C@H]23)c1	0.0
c1cncc(CO[C@@H]2CCS[C@H]3Cc4ncnnc4[C@H]32)c1	0.1
c1cncc(CO[C@@H]2CCS[C@H]3Cc4ncnnc4[C@@H]32)c1	0.5
c1cncc(CO[C@@H]2CCS[C@@H]3Cc4ncnnc4[C@@H]23)c1	2.0

## C14H28N2OSi

isomer	enthalpy above the lowest of these (kcal/mol)
CN(C)[C@@H]1N[C@@]2([Si](C)(C)C)CC[C@@H]3CCC[C@@]32O1	0.0
CN(C)[C@@H]1N[C@@]2([Si](C)(C)C)CC[C@H]3CCC[C@@]32O1	5.7
CN(C)[C@@H]1N[C@]2([Si](C)(C)C)CC[C@@H]3CCC[C@]32O1	6.6
CN(C)[C@@H]1N[C@@]2([Si](C)(C)C)CC[C@@H]3CCC[C@]32O1	73.4